## Acidities, computed (isolated molecules, 298.15 K, ±0.02 eV)

### CS(=O)(=O)c1cc2ccc(C(F)(F)F)cc2o1

ion formed	atom	deprotonation enthalpy (eV)
[CH2-]S(=O)(=O)c1cc2ccc(C(F)(F)F)cc2o1	C	15.223

### NC(=O)c1nc(Cl)cs1

ion formed	atom	deprotonation enthalpy (eV)
[NH-]C(=O)c1nc(Cl)cs1	N	15.158

### COCC(C)(O)O

ion formed	atom	deprotonation enthalpy (eV)
COCC(C)([O-])O	O	15.664

### COC(CCCO)=NCS(C)=O

ion formed	atom	deprotonation enthalpy (eV)
COC(CCC[O-])=NCS(C)=O	O	15.521
[CH2-]S(=O)CN=C(CCCO)OC	C	15.684
COC(CCCO)=N[CH-]S(C)=O	C	15.793

### COC(=O)c1cc2cccc(C#N)c2[nH]1

ion formed	atom	deprotonation enthalpy (eV)
COC(=O)c1cc2cccc(C#N)c2[n-]1	N	14.520